Calculated geometry of FC(F)(F)O[C@H]1CCC[C@H]2CCC[C@@H](NC3CCCC3)[C@@H]21, C16H26F3NO (gas phase, Å, at the energy minimum):

Rotational constants (GHz): 0.377, 0.253, 0.168

47
FC(F)(F)O[C@H]1CCC[C@H]2CCC[C@@H](NC3CCCC3)[C@@H]21
F 1.9661 -3.3622 1.4321
C 1.1909 -2.8517 0.4662
F 1.1931 -3.6943 -0.5548
F -0.0539 -2.8166 0.9678
O 1.6059 -1.6625 0.0321
C 1.6791 -0.6083 1.0392
C 3.1371 -0.4595 1.4354
C 3.2984 0.5951 2.5206
C 2.6578 1.9033 2.0867
C 1.2023 1.7092 1.6732
C 0.5448 3.0431 1.3541
C -0.9142 2.8476 0.9876
C -1.0138 1.9390 -0.2241
C -0.3549 0.5740 -0.0232
N -0.3467 -0.1095 -1.3155
C -1.6455 -0.4453 -1.8746
C -1.4899 -1.3619 -3.0914
C -2.8448 -2.0846 -3.2493
C -3.6762 -1.6831 -2.0129
C -2.6405 -1.2134 -0.9951
C 1.0862 0.7003 0.5080
H 1.0826 -0.9306 1.8967
H 3.6997 -0.1728 0.5436
H 3.5188 -1.4234 1.7683
H 2.8198 0.2450 3.4397
H 4.3551 0.7352 2.7484
H 2.7087 2.6385 2.8923
H 3.2105 2.3216 1.2393
H 0.6634 1.2805 2.5305
H 1.0727 3.5159 0.5192
H 0.6499 3.7062 2.2155
H -1.4453 2.4042 1.8354
H -1.3946 3.8040 0.7775
H -2.0594 1.7898 -0.4956
H -0.5271 2.4143 -1.0808
H -0.9378 0.0223 0.7356
H 0.2053 -0.9511 -1.2522
H -2.1351 0.4776 -2.1999
H -1.1904 -0.8083 -3.9787
H -0.6973 -2.0839 -2.8798
H -2.6993 -3.1634 -3.2775
H -3.3489 -1.8089 -4.1738
H -4.3370 -0.8508 -2.2625
H -4.3030 -2.4939 -1.6457
H -2.1305 -2.0677 -0.5405
H -3.0715 -0.6117 -0.1944
H 1.7092 1.0527 -0.3229